Vibrations, computed (gas phase, harmonic)

COc1ccc(COC(=O)CF)cc1, C10H11FO3:

Frequencies (harmonic, cm-1): 22, 42, 62, 82, 85, 136, 172, 220, 242, 272, 303, 353, 377, 424, 443, 493, 527, 567, 607, 646, 697, 728, 775, 824, 844, 865, 896, 952, 982, 989, 1016, 1033, 1047, 1082, 1133, 1140, 1183, 1197, 1213, 1234, 1251, 1276, 1286, 1300, 1338, 1362, 1398, 1438, 1458, 1480, 1492, 1498, 1507, 1517, 1558, 1630, 1665, 1826, 3023, 3069, 3092, 3093, 3124, 3154, 3160, 3174, 3196, 3212, 3222
Zero-point energy: 519 kJ/mol
Entropy at 298.15 K (vibrations below 60 cm^-1 counted as 60): 485.9 J/(mol K)
Rotational constants (GHz): 1.594, 0.283, 0.271

CP(C)CC(=O)OCB(O)O, C5H12BO4P:

Frequencies (harmonic, cm-1): 29, 47, 61, 77, 96, 149, 193, 206, 213, 235, 260, 286, 314, 359, 432, 446, 526, 582, 628, 678, 689, 710, 737, 777, 790, 816, 839, 858, 914, 932, 958, 974, 1018, 1042, 1052, 1130, 1195, 1266, 1284, 1320, 1333, 1336, 1411, 1448, 1455, 1465, 1466, 1470, 1476, 1480, 1780, 3028, 3031, 3068, 3079, 3119, 3119, 3131, 3133, 3135, 3141, 3748, 3859
Zero-point energy: 477 kJ/mol
Entropy at 298.15 K (vibrations below 60 cm^-1 counted as 60): 486.0 J/(mol K)
Rotational constants (GHz): 1.660, 0.529, 0.484

CP(C)CC(=O)OCCF, C6H12FO2P:

Frequencies (harmonic, cm-1): 11, 68, 72, 97, 134, 175, 184, 203, 237, 250, 265, 322, 348, 433, 500, 593, 682, 716, 730, 772, 798, 829, 854, 892, 925, 940, 960, 970, 1082, 1110, 1149, 1156, 1220, 1280, 1296, 1326, 1328, 1340, 1409, 1437, 1453, 1461, 1466, 1475, 1478, 1479, 1514, 1774, 3035, 3039, 3067, 3078, 3082, 3124, 3126, 3130, 3132, 3133, 3142, 3151
Zero-point energy: 469 kJ/mol
Entropy at 298.15 K (vibrations below 60 cm^-1 counted as 60): 460.5 J/(mol K)
Rotational constants (GHz): 1.642, 0.739, 0.637

CP(C)CC(=O)OCCO, C6H13O3P:

Frequencies (harmonic, cm-1): 32, 48, 60, 99, 147, 186, 202, 215, 235, 257, 266, 312, 377, 415, 505, 544, 589, 680, 714, 728, 771, 796, 816, 846, 913, 926, 950, 964, 974, 1071, 1108, 1132, 1154, 1215, 1257, 1306, 1311, 1323, 1337, 1394, 1411, 1458, 1462, 1468, 1472, 1479, 1481, 1487, 1508, 1753, 3006, 3028, 3036, 3071, 3083, 3088, 3115, 3125, 3132, 3132, 3142, 3148, 3746
Zero-point energy: 502 kJ/mol
Entropy at 298.15 K (vibrations below 60 cm^-1 counted as 60): 462.6 J/(mol K)
Rotational constants (GHz): 2.360, 0.588, 0.544

CP(C)CC(=O)OCCc1ccccc1, C12H17O2P:

Frequencies (harmonic, cm-1): 16, 21, 31, 45, 58, 120, 150, 164, 205, 209, 228, 243, 250, 259, 326, 358, 399, 410, 432, 501, 577, 584, 629, 678, 710, 714, 727, 765, 780, 783, 798, 837, 856, 859, 922, 925, 940, 970, 975, 986, 1004, 1006, 1020, 1042, 1051, 1087, 1114, 1145, 1172, 1199, 1215, 1226, 1234, 1278, 1299, 1321, 1334, 1336, 1362, 1378, 1411, 1456, 1462, 1468, 1480, 1480, 1483, 1489, 1514, 1534, 1634, 1655, 1774, 3027, 3034, 3046, 3058, 3077, 3095, 3113, 3114, 3124, 3129, 3130, 3141, 3165, 3176, 3187, 3196, 3208
Zero-point energy: 701 kJ/mol
Entropy at 298.15 K (vibrations below 60 cm^-1 counted as 60): 537.3 J/(mol K)
Rotational constants (GHz): 1.192, 0.233, 0.223

CP(C)CC(=O)OCOC(F)(F)F, C6H10F3O3P:

Frequencies (harmonic, cm-1): 22, 30, 40, 48, 74, 128, 149, 191, 208, 218, 240, 259, 312, 348, 357, 434, 465, 539, 580, 612, 653, 669, 685, 728, 728, 777, 794, 839, 859, 869, 928, 946, 974, 1067, 1093, 1134, 1171, 1206, 1211, 1258, 1283, 1323, 1326, 1338, 1361, 1452, 1462, 1464, 1468, 1480, 1481, 1517, 1802, 3029, 3034, 3083, 3115, 3118, 3124, 3130, 3132, 3148, 3193
Zero-point energy: 441 kJ/mol
Entropy at 298.15 K (vibrations below 60 cm^-1 counted as 60): 508.8 J/(mol K)
Rotational constants (GHz): 1.821, 0.280, 0.273